**Geometry (calculated, isolated molecules, Å, at the energy minimum)**

34
C16H16N2
H 2.07 -0.36 4.15
H -1.82 0.74 0.65
C 0.10 -0.08 4.95
C 0.59 2.31 -3.92
H -2.77 -0.92 3.37
C -1.19 0.29 -0.10
H 0.46 0.37 5.87
C -1.29 -1.82 1.26
H 0.30 -2.69 -0.78
C 0.01 -1.66 -0.89
C 1.36 -0.13 -3.87
C -0.81 -1.22 2.56
C -0.81 -1.06 0.05
H -1.09 2.08 -1.28
H 1.95 -0.19 -4.77
H 1.27 -1.35 2.03
C -0.77 1.05 -1.18
H -1.97 0.09 5.48
H -2.38 -1.86 1.27
C -1.26 -0.23 4.73
N 1.33 3.33 -3.16
C 0.43 -0.89 -1.98
H 0.97 2.31 -4.94
C 0.56 -1.05 2.79
N 1.23 -1.23 -3.04
C 1.01 -0.49 3.98
H -0.94 -2.85 1.19
C 0.06 0.46 -2.14
H 2.29 3.04 -3.07
H 0.97 3.38 -2.21
H -0.45 2.64 -3.97
C 0.66 0.93 -3.36
C -1.71 -0.80 3.54
H 1.63 -2.13 -3.21
SMILES: NCc1c[nH]c2cc(Cc3ccccc3)ccc12

35
C15H12F3N3O2
H -0.85 0.21 -0.96
C 0.16 -0.23 1.48
F 1.93 2.04 1.63
H -3.76 2.64 -2.52
C -1.00 -1.15 1.16
H -1.02 -1.97 1.87
H -1.03 1.09 2.59
C 2.61 -0.83 1.68
H 0.57 -1.98 -2.80
H -5.28 2.22 -0.59
F 0.42 3.07 2.77
O -2.26 -0.52 1.28
H 1.57 -1.61 -4.23
H -4.51 0.67 1.23
O 3.66 -2.04 -2.91
H 2.59 -0.64 2.74
C -3.89 0.90 0.37
F 1.64 1.57 3.71
H 4.69 -1.78 -0.62
H -0.86 -1.56 0.16
C 2.64 -1.62 -2.41
C -0.04 0.86 2.22
C 2.61 -1.33 -0.93
C -1.84 0.62 -0.84
C -4.31 1.75 -0.63
H 1.08 -0.33 -3.08
C 3.76 -1.47 -0.16
C -2.63 0.32 0.27
C -3.46 1.98 -1.71
N 1.45 -0.94 -0.40
C 1.45 -0.67 0.91
N 3.76 -1.23 1.15
C 1.00 1.88 2.57
C 1.38 -1.37 -3.19
N -2.25 1.44 -1.82
SMILES: CC(=O)c1cncc(/C(=C\C(F)(F)F)COc2cccnc2)n1

25
C7H8F3N4O2P
C -1.23 2.66 -0.14
N 1.58 -1.07 2.17
N 0.19 0.82 1.84
H 1.40 1.64 3.55
O -0.59 1.67 -3.06
H -2.71 0.61 -2.12
N -0.09 -1.09 0.48
H -1.98 3.22 -0.70
N 0.41 -0.26 -2.42
O 1.80 0.76 3.45
C -0.62 0.62 -2.44
H -1.11 3.11 0.84
C 1.16 0.16 2.46
F 0.33 -3.88 0.99
P -1.87 0.96 0.09
H 1.25 -0.02 -2.91
H 0.40 -1.06 -1.81
C -0.42 0.16 0.85
F 2.40 -3.44 1.34
H -1.92 -0.84 -1.49
F 1.53 -3.03 -0.59
C 0.91 -1.61 1.17
C 1.31 -3.02 0.73
H -0.29 2.69 -0.69
C -1.82 0.23 -1.61
SMILES: C[P@@](CC(N)=O)c1nc(O)nc(C(F)(F)F)n1

23
C9H11OPS
C 1.47 2.42 1.72
C 1.51 3.05 0.51
H -2.04 0.55 -1.03
C 1.57 1.01 1.60
H 1.97 -1.47 0.63
H -1.18 1.19 0.38
O -0.11 -1.85 -3.10
C 1.70 -0.82 -0.21
H -1.91 -3.33 -0.56
C 0.35 -1.24 -0.74
S 1.66 1.93 -0.78
H -2.79 0.48 0.58
H -2.44 -1.97 -1.57
H 1.46 4.11 0.31
P -1.09 -1.24 0.37
H 1.38 2.95 2.66
H 1.55 0.32 2.43
H -3.22 -2.28 -0.02
H 2.46 -0.94 -0.97
C 0.14 -1.55 -2.00
C -1.85 0.40 0.03
C -2.27 -2.30 -0.55
C 1.68 0.59 0.30
SMILES: CP(C)C(=C=O)Cc1cccs1